Calculated tautomers (isolated molecules, 298.15 K, ±0.4 kcal/mol)

tautomer A: tautomer B, ΔH (A to B) (kcal/mol), ΔG (A to B) (kcal/mol)
C=C(O)COC(O)=CS: CC(=O)COC(=O)CS, -34.0, -34.7
CC(=O)COC(O)=CS: CC(=O)COC(=O)CS, -21.3, -22.0
CC(O)=COC(=O)CS: CC(=O)COC(=O)CS, -9.6, -9.8
CC(O)=COC(O)C=S: CC(=O)COC(=O)CS, -35.0, -36.3
CC(C)C=C(O)OCF: CC(C)CC(=O)OCF, -25.1, -25.0
CC(C)C=C(O)OCN: CC(C)CC(=O)OCN, -25.6, -25.4